Computed heats of reaction (gas phase, 298.15 K, ±3 kJ/mol)

reaction	reaction enthalpy (kJ/mol)	Gibbs energy of reaction (kJ/mol)
OC(=Cc1occc1Cl)CF + Cl (hydrogen chloride) ⇌ OC(=Cc1ccco1)CF + ClCl (chlorine)	110	108